Geometry, calculated (gas phase, Å, at the energy minimum)

NC(=O)[C@@H]1SCC[C@@]2([C@H](N)c3ncn[nH]3)COC[C@H]12, C11H17N5O2S

36
NC(=O)[C@@H]1SCC[C@@]2([C@H](N)c3ncn[nH]3)COC[C@H]12 C11H17N5O2S
N -1.357 -0.273 2.691
C -1.837 -0.087 1.455
O -2.438 0.927 1.112
C -1.646 -1.225 0.459
S -0.617 -2.624 1.004
C 1.047 -2.018 0.600
C 1.212 -1.532 -0.839
C 0.262 -0.403 -1.224
C 0.726 1.012 -0.746
N 2.016 1.311 -1.388
C 0.856 1.304 0.725
N 1.895 0.976 1.484
C 1.619 1.588 2.663
N 0.493 2.279 2.684
N 0.040 2.109 1.422
C 0.076 -0.250 -2.742
O -1.169 0.433 -2.906
C -2.004 0.176 -1.769
C -1.200 -0.823 -0.945
H -1.429 0.476 3.358
H -0.864 -1.120 2.914
H -2.642 -1.666 0.362
H 1.340 -1.249 1.309
H 1.682 -2.887 0.772
H 1.031 -2.372 -1.514
H 2.249 -1.223 -0.984
H -0.010 1.711 -1.146
H 2.100 2.310 -1.519
H 2.761 1.049 -0.754
H 2.262 1.530 3.523
H -0.908 2.367 1.191
H 0.035 -1.240 -3.207
H 0.853 0.342 -3.213
H -2.201 1.105 -1.240
H -2.954 -0.244 -2.100
H -1.278 -1.769 -1.492

Rotational constants (GHz): 0.460, 0.384, 0.326

C/C=C/[C@@H](O)c1ccc(N)cc1, C10H13NO

25
C/C=C/[C@@H](O)c1ccc(N)cc1 C10H13NO
C -1.650 0.715 3.768
C -1.737 0.906 2.289
C -0.691 1.107 1.486
C -0.811 1.295 0.003
O -0.386 2.603 -0.372
C 0.029 0.292 -0.750
C 1.202 0.654 -1.403
C 1.970 -0.299 -2.064
C 1.580 -1.637 -2.087
N 2.381 -2.606 -2.703
C 0.405 -2.002 -1.427
C -0.356 -1.047 -0.771
H -2.212 1.487 4.296
H -2.076 -0.245 4.062
H -0.617 0.749 4.108
H -2.728 0.868 1.845
H 0.316 1.149 1.890
H -1.861 1.153 -0.280
H -0.813 3.218 0.227
H 1.510 1.689 -1.403
H 2.881 -0.000 -2.568
H 1.873 -3.418 -3.012
H 2.960 -2.243 -3.442
H 0.090 -3.038 -1.428
H -1.263 -1.350 -0.263

Rotational constants (GHz): 1.906, 0.463, 0.399

C/C=C\[C@@H](O)c1ccc(N)cc1, C10H13NO

25
C/C=C\[C@@H](O)c1ccc(N)cc1 C10H13NO
C 2.063 -3.052 -0.711
C 0.995 -2.893 0.326
C -0.065 -2.080 0.290
C -0.450 -1.147 -0.821
O -1.739 -1.498 -1.322
C -0.504 0.279 -0.333
C 0.684 0.983 -0.141
C 0.677 2.280 0.347
C -0.530 2.910 0.660
N -0.544 4.240 1.094
C -1.719 2.210 0.464
C -1.705 0.909 -0.026
H 3.036 -2.789 -0.294
H 1.896 -2.435 -1.590
H 2.128 -4.092 -1.032
H 1.114 -3.507 1.212
H -0.747 -2.068 1.133
H 0.281 -1.203 -1.631
H -1.747 -2.449 -1.444
H 1.630 0.509 -0.373
H 1.610 2.814 0.482
H 0.294 4.522 1.576
H -1.363 4.488 1.624
H -2.663 2.690 0.690
H -2.633 0.379 -0.179

Rotational constants (GHz): 1.992, 0.489, 0.420

O=C1NC[C@@H]1C1CCC1, C7H11NO

20
O=C1NC[C@@H]1C1CCC1 C7H11NO
O -1.730 -1.242 -1.468
C -0.609 -0.814 -1.569
N 0.534 -1.331 -2.113
C 1.395 -0.212 -1.726
C 0.131 0.467 -1.135
C 0.132 0.752 0.347
C 0.382 -0.407 1.342
C -0.668 0.238 2.275
C -1.224 0.997 1.050
H 0.726 -2.232 -2.516
H 2.144 -0.474 -0.979
H 1.860 0.301 -2.566
H -0.198 1.335 -1.707
H 0.818 1.574 0.563
H 0.015 -1.353 0.941
H 1.392 -0.545 1.723
H -0.199 0.918 2.985
H -1.344 -0.426 2.808
H -2.011 0.427 0.559
H -1.545 2.028 1.185

Rotational constants (GHz): 2.966, 1.269, 1.093

CON1C[C@@H]([N+](=O)[O-])CC1=O, C5H8N2O4

19
CON1C[C@@H]([N+](=O)[O-])CC1=O C5H8N2O4
C -2.771 0.698 0.322
O -1.716 1.038 -0.580
N -0.587 0.299 -0.265
C 0.643 1.059 -0.176
C 1.672 -0.065 -0.056
N 1.840 -0.395 1.412
O 1.455 -1.471 1.828
O 2.367 0.478 2.084
C 1.072 -1.221 -0.838
C -0.414 -0.920 -0.897
O -1.288 -1.587 -1.389
H -3.605 1.327 0.028
H -3.035 -0.351 0.211
H -2.476 0.912 1.348
H 0.818 1.640 -1.085
H 0.647 1.723 0.683
H 2.661 0.246 -0.375
H 1.267 -2.192 -0.395
H 1.448 -1.219 -1.861

Rotational constants (GHz): 1.875, 0.821, 0.712

C[C@@H](c1nncs1)[C@@]12CCCS[C@@H]1CCNNC2, C12H20N4S2

38
C[C@@H](c1nncs1)[C@@]12CCCS[C@@H]1CCNNC2 C12H20N4S2
C 0.351 -2.474 -1.415
C 0.835 -1.259 -0.618
C 1.733 -0.432 -1.500
N 1.400 0.004 -2.682
N 2.396 0.710 -3.303
C 3.468 0.775 -2.571
S 3.348 -0.005 -1.051
C -0.312 -0.418 0.035
C -0.998 -1.247 1.138
C -0.129 -1.644 2.330
C 0.527 -0.456 3.018
S 1.570 0.485 1.880
C 0.280 0.885 0.647
C -0.739 1.853 1.267
C -1.378 2.815 0.271
N -1.897 2.196 -0.942
N -2.360 0.872 -0.687
C -1.365 -0.129 -1.052
H -0.175 -2.173 -2.318
H -0.303 -3.104 -0.815
H 1.208 -3.074 -1.719
H 1.461 -1.616 0.197
H 4.359 1.288 -2.895
H -1.408 -2.152 0.688
H -1.861 -0.678 1.488
H 0.649 -2.345 2.020
H -0.754 -2.172 3.054
H -0.221 0.209 3.451
H 1.187 -0.782 3.821
H 0.831 1.424 -0.129
H -0.230 2.448 2.027
H -1.527 1.299 1.772
H -0.653 3.569 -0.045
H -2.190 3.341 0.777
H -1.163 2.154 -1.644
H -3.178 0.741 -1.265
H -1.902 -1.060 -1.245
H -0.860 0.153 -1.984

Rotational constants (GHz): 0.468, 0.327, 0.281